**Electron affinities of radicals (calculated, isolated molecules, 298.15 K, ±0.5 kcal/mol)**

radical: anion; electron affinity (kcal/mol)
N[CH]C(=O)NCCN: N[CH-]C(=O)NCCN; 21.9
NCCNC(=O)[CH]O: NCCNC(=O)[CH-]O; 25.2
[NH]CNC(=O)CCc1ccccc1: [NH-]CNC(=O)CCc1ccccc1; 33.4
[NH]CCNC(=O)CN: [NH-]CCNC(=O)CN; 34.0
[NH]CCNC(=O)Cc1ccccc1: [NH-]CCNC(=O)Cc1ccccc1; 36.0
[NH]CCNC(=O)Cc1ccco1: [NH-]CCNC(=O)Cc1ccco1; 36.0
[NH]CCNC(=O)CO: [NH-]CCNC(=O)CO; 36.2
[NH]CNC(=O)CCO: [NH-]CNC(=O)CCO; 37.6
NCCNC(=O)[CH]c1ccco1: NCCNC(=O)[CH-]c1ccco1; 37.6
NCNC(=O)[CH]Cc1ccccc1: NCNC(=O)[CH-]Cc1ccccc1; 40.9
NCCNC(=O)[CH]OC(F)(F)F: NCCNC(=O)[CH-]OC(F)(F)F; 42.6
NCCNC(=O)[CH]c1ccccc1: NCCNC(=O)[CH-]c1ccccc1; 43.6
NCNC(=O)[CH]CO: NCNC(=O)[CH-]CO; 44.3
NCNC(=O)[CH]N[N+](=O)[O-]: NCNC(=O)[CH-]N[N+](=O)[O-]; 50.2
NCCNC(=O)CO[O]: NCCNC(=O)CO[O-]; 55.4
NCCNC(=O)C[O]: NCCNC(=O)C[O-]; 61.6
NCC[N]C(=O)CN: NCC[N-]C(=O)CN; 66.1
NC[N]C(=O)CCc1ccccc1: NC[N-]C(=O)CCc1ccccc1; 67.9
NCNC(=O)[CH]C(=O)O: NCNC(=O)[CH-]C(=O)O; 68.3
NCC[N]C(=O)Cc1ccccc1: NCC[N-]C(=O)Cc1ccccc1; 68.5
NCC[N]C(=O)Cc1ccco1: NCC[N-]C(=O)Cc1ccco1; 69.8
NCC[N]C(=O)CO: NCC[N-]C(=O)CO; 73.6
NC[N]C(=O)CCO: NC[N-]C(=O)CCO; 74.4
NCC[N]C(=O)COC(F)(F)F: NCC[N-]C(=O)COC(F)(F)F; 75.3
NCC[N]C(=O)CO[N+](=O)[O-]: NCC[N-]C(=O)CO[N+](=O)[O-]; 78.5
NCC[N]C(=O)COO: NCC[N-]C(=O)COO; 79.2
NCC[N]C(=O)C[N+](=O)[O-]: NCC[N-]C(=O)C[N+](=O)[O-]; 79.9
NC[N]C(=O)CN[N+](=O)[O-]: NC[N-]C(=O)CN[N+](=O)[O-]; 83.9
NC[N]C(=O)CC(=O)O: NC[N-]C(=O)CC(=O)O; 88.4
NCNC(=O)CC([O])=O: NCNC(=O)CC(=O)[O-]; 96.2